Bond dissociation enthalpies, calculated (isolated molecules, 298.15 K, ±2 kJ/mol)

**OCc1nc2ccccc2[nH]1**

bond  radicals formed                                  bond dissociation enthalpy (kJ/mol)
C-O   [OH] (hydroxyl radical) + [CH2]c1nc2ccccc2[nH]1  344
C-H   O[CH]c1nc2ccccc2[nH]1 + [H] (hydrogen atom)      352
N-H   OCC1=Nc2ccccc2[N]1 + [H] (hydrogen atom)         409
O-H   [O]Cc1nc2ccccc2[nH]1 + [H] (hydrogen atom)       439
C-C   [CH2]O + [c]1nc2ccccc2[nH]1                      442
C-H   OCc1nc2c[c]ccc2[nH]1 + [H] (hydrogen atom)       473
C-H   OCc1nc2cc[c]cc2[nH]1 + [H] (hydrogen atom)       473
C-H   OCc1nc2ccc[c]c2[nH]1 + [H] (hydrogen atom)       475
C-H   OCc1nc2[c]cccc2[nH]1 + [H] (hydrogen atom)       479

**Oc1ccc2nc(Br)[nH]c2c1**

bond  radicals formed                                 bond dissociation enthalpy (kJ/mol)
C-Br  Oc1ccc2n[c][nH]c2c1 + [Br] (bromine atom)       349
O-H   [O]c1ccc2nc(Br)[nH]c2c1 + [H] (hydrogen atom)   354
N-H   Oc1ccc2c(c1)[N]C(Br)=N2 + [H] (hydrogen atom)   390
C-O   [OH] (hydroxyl radical) + Brc1nc2cc[c]cc2[nH]1  465
C-H   Oc1[c]cc2nc(Br)[nH]c2c1 + [H] (hydrogen atom)   476
C-H   Oc1c[c]c2nc(Br)[nH]c2c1 + [H] (hydrogen atom)   481
C-H   Oc1[c]c2[nH]c(Br)nc2cc1 + [H] (hydrogen atom)   481

**Oc1ccc2nc(Cc3ccccc3)[nH]c2c1**

bond  radicals formed                                          bond dissociation enthalpy (kJ/mol)
C-H   Oc1ccc2nc([CH]c3ccccc3)[nH]c2c1 + [H] (hydrogen atom)    345
O-H   [O]c1ccc2nc(Cc3ccccc3)[nH]c2c1 + [H] (hydrogen atom)     348
C-C   [CH2]c1nc2ccc(O)cc2[nH]1 + [c]1ccccc1 (phenyl radical)   382
N-H   Oc1ccc2c(c1)[N]C(Cc1ccccc1)=N2 + [H] (hydrogen atom)     396
C-C   Oc1ccc2n[c][nH]c2c1 + [CH2]c1ccccc1 (benzyl radical)     409
C-O   [OH] (hydroxyl radical) + [c]1ccc2nc(Cc3ccccc3)[nH]c2c1  464
C-H   Oc1ccc2nc(Cc3[c]cccc3)[nH]c2c1 + [H] (hydrogen atom)     471
C-H   Oc1ccc2nc(Cc3c[c]ccc3)[nH]c2c1 + [H] (hydrogen atom)     472
C-H   Oc1ccc2nc(Cc3cc[c]cc3)[nH]c2c1 + [H] (hydrogen atom)     473
C-H   Oc1[c]cc2nc(Cc3ccccc3)[nH]c2c1 + [H] (hydrogen atom)     475
C-H   Oc1c[c]c2nc(Cc3ccccc3)[nH]c2c1 + [H] (hydrogen atom)     479
C-H   Oc1[c]c2[nH]c(Cc3ccccc3)nc2cc1 + [H] (hydrogen atom)     479

**Oc1ccc2nc(Cl)[nH]c2c1**

bond  radicals formed                                 bond dissociation enthalpy (kJ/mol)
O-H   [O]c1ccc2nc(Cl)[nH]c2c1 + [H] (hydrogen atom)   354
N-H   Oc1ccc2c(c1)[N]C(Cl)=N2 + [H] (hydrogen atom)   387
C-Cl  Oc1ccc2n[c][nH]c2c1 + [Cl] (chlorine atom)      413
C-O   [OH] (hydroxyl radical) + Clc1nc2cc[c]cc2[nH]1  465
C-H   Oc1[c]cc2nc(Cl)[nH]c2c1 + [H] (hydrogen atom)   476
C-H   Oc1c[c]c2nc(Cl)[nH]c2c1 + [H] (hydrogen atom)   481
C-H   Oc1[c]c2[nH]c(Cl)nc2cc1 + [H] (hydrogen atom)   481

**Oc1ccc2nc(F)[nH]c2c1**

bond  radicals formed                                bond dissociation enthalpy (kJ/mol)
O-H   [O]c1ccc2nc(F)[nH]c2c1 + [H] (hydrogen atom)   353
N-H   Oc1ccc2c(c1)[N]C(F)=N2 + [H] (hydrogen atom)   378
C-O   [OH] (hydroxyl radical) + Fc1nc2cc[c]cc2[nH]1  464
C-H   Oc1[c]cc2nc(F)[nH]c2c1 + [H] (hydrogen atom)   476
C-H   Oc1c[c]c2nc(F)[nH]c2c1 + [H] (hydrogen atom)   481
C-H   Oc1[c]c2[nH]c(F)nc2cc1 + [H] (hydrogen atom)   482
C-F   Oc1ccc2n[c][nH]c2c1 + [F] (fluorine atom)      543

**Oc1ccc2nc(O)[nH]c2c1**

bond  radicals formed                                bond dissociation enthalpy (kJ/mol)
O-H   [O]c1nc2ccc(O)cc2[nH]1 + [H] (hydrogen atom)   327
O-H   [O]c1ccc2nc(O)[nH]c2c1 + [H] (hydrogen atom)   347
N-H   OC1=Nc2ccc(O)cc2[N]1 + [H] (hydrogen atom)     375
C-O   [OH] (hydroxyl radical) + Oc1nc2cc[c]cc2[nH]1  464
C-H   Oc1[c]cc2nc(O)[nH]c2c1 + [H] (hydrogen atom)   475
C-H   Oc1c[c]c2nc(O)[nH]c2c1 + [H] (hydrogen atom)   479
C-H   Oc1[c]c2[nH]c(O)nc2cc1 + [H] (hydrogen atom)   481
C-O   Oc1ccc2n[c][nH]c2c1 + [OH] (hydroxyl radical)  504